Calculated bonds broken and formed (isolated molecules, 298.15 K, bond dissociation enthalpies in kJ/mol, ±2 kJ/mol)

CC(=O)c1nc(C(F)(F)F)cs1 + water (O) -> OC(F)(F)F + CC(=O)c1nccs1; broken C-C in CC(=O)c1nc(C(F)(F)F)cs1 462.9, O-H in water (O) 496.4; formed C-O in OC(F)(F)F 479.6, C-H in CC(=O)c1nccs1 479.8; ΔH 959.3 - 959.4 = -0.1 kJ/mol

CC(=O)c1nc(C(N)=O)cs1 + chloromethane (CCl) -> methane (C) + CC(=O)c1nc(C(N)=O)c(Cl)s1; broken H-C in CC(=O)c1nc(C(N)=O)cs1 503.9, C-Cl in chloromethane (CCl) 349.7; formed H-C in methane (C) 438.0, C-Cl in CC(=O)c1nc(C(N)=O)c(Cl)s1 405.7; ΔH 853.6 - 843.7 = 9.9 kJ/mol

CC(=O)c1nc(C=O)cs1 + water (O) -> O=Cc1csc(O)n1 + acetaldehyde (CC=O); broken C-C in CC(=O)c1nc(C=O)cs1 412.1, O-H in water (O) 496.4; formed C-O in O=Cc1csc(O)n1 475.7, C-H in acetaldehyde (CC=O) 372.9; ΔH 908.5 - 848.6 = 59.9 kJ/mol

CC(=O)c1nccs1 + bromine (BrBr) -> hydrogen bromide (Br) + CC(=O)c1nc(Br)cs1; broken H-C in CC(=O)c1nccs1 479.8, Br-Br in bromine (BrBr) 192.5; formed H-Br in hydrogen bromide (Br) 364.7, C-Br in CC(=O)c1nc(Br)cs1 342.8; ΔH 672.3 - 707.5 = -35.2 kJ/mol

CC(C)(C)c1csc(Br)n1 + hydrogen fluoride (F) -> CC(C)(C)c1csc(F)n1 + hydrogen bromide (Br); broken C-Br in CC(C)(C)c1csc(Br)n1 327.6, F-H in hydrogen fluoride (F) 570.3; formed C-F in CC(C)(C)c1csc(F)n1 514.2, Br-H in hydrogen bromide (Br) 364.7; ΔH 897.9 - 878.9 = 19.0 kJ/mol

CC(C)(C)c1csc(C#N)n1 + hydrogen bromide (Br) -> bromomethane (CBr) + CC(C)c1csc(C#N)n1; broken C-C in CC(C)(C)c1csc(C#N)n1 323.0, Br-H in hydrogen bromide (Br) 364.7; formed C-Br in bromomethane (CBr) 293.5, C-H in CC(C)c1csc(C#N)n1 362.5; ΔH 687.7 - 656.0 = 31.7 kJ/mol